Computed conformers of O=Cc1c(/C=N\O)ccc(/N=C\[C@@H]2CNSC2)c1[N+](=O)[O-] (gas phase, atoms numbered as in the SMILES, hydrogens last, from a machine-learned potential, ±0.1 kcal/mol):

conformer,shape,relative energy (kcal/mol)
1,O1-C2-C3-C4 -160°; C3-C4-C5-N6 54°; C5-N6-O7-H24 180°; C9-C10-N11-C12 98°; N11-C12-C13-C14 -109°,0.00
2,O1-C2-C3-C4 5°; C3-C4-C5-N6 133°; C5-N6-O7-H24 -177°; C9-C10-N11-C12 94°; N11-C12-C13-C14 -108°,0.24
3,O1-C2-C3-C4 19°; C3-C4-C5-N6 -140°; C5-N6-O7-H24 175°; C9-C10-N11-C12 93°; N11-C12-C13-C14 -112°,0.24
4,O1-C2-C3-C4 20°; C3-C4-C5-N6 -142°; C5-N6-O7-H24 175°; C9-C10-N11-C12 94°; N11-C12-C13-C14 -111°,1.34